Reaction enthalpies from bond strengths (computed, gas phase, 298.15 K, bond dissociation enthalpies in kcal/mol, ±0.5 kcal/mol):

NCCC(F)F + hydrogen chloride, Cl -> NCl + CCC(F)F
Broken: N-C in NCCC(F)F 86.2, Cl-H in hydrogen chloride, Cl 103.0
Formed: N-Cl in NCl 61.3, C-H in CCC(F)F 101.9
ΔH = 189.2 - 163.2 = 26.0 kcal/mol

CC(=O)c1ccc(P(C)C)cc1 + chloromethane, CCl -> methane, C + CC(=O)c1ccc(P(C)C)cc1Cl
Broken: H-C in CC(=O)c1ccc(P(C)C)cc1 111.4, C-Cl in chloromethane, CCl 83.6
Formed: H-C in methane, C 104.7, C-Cl in CC(=O)c1ccc(P(C)C)cc1Cl 91.5
ΔH = 195.0 - 196.2 = -1.2 kcal/mol